Calculated bonds broken and formed (gas phase, 298.15 K, bond dissociation enthalpies in kJ/mol, from a machine-learned potential, ±2 kJ/mol):

N#CCOC(=O)C=Cc1ccco1 + Cl (hydrogen chloride) -> ClC=Cc1ccco1 + N#CCOC=O
Broken: C-C in N#CCOC(=O)C=Cc1ccco1 465, Cl-H in Cl (hydrogen chloride) 431
Formed: C-Cl in ClC=Cc1ccco1 403, C-H in N#CCOC=O 421
ΔH = 896 - 824 = 72 kJ/mol

CC(C)(C)COC(=O)CP(=O)(O)O + Br (hydrogen bromide) -> O=P(O)(O)CBr + CC(C)(C)COC=O
Broken: C-C in CC(C)(C)COC(=O)CP(=O)(O)O 397, Br-H in Br (hydrogen bromide) 365
Formed: C-Br in O=P(O)(O)CBr 281, C-H in CC(C)(C)COC=O 413
ΔH = 762 - 694 = 68 kJ/mol

[N-]=[N+]=CCC1CCC1 + Br (hydrogen bromide) -> BrC1CCC1 (bromocyclobutane) + CC=[N+]=[N-]
Broken: C-C in [N-]=[N+]=CCC1CCC1 303, Br-H in Br (hydrogen bromide) 365
Formed: C-Br in BrC1CCC1 (bromocyclobutane) 306, C-H in CC=[N+]=[N-] 348
ΔH = 668 - 654 = 14 kJ/mol